# Geometry (computed, isolated molecules, Å, at the energy minimum)

25
C7H13NO4
H -1.557 -1.072 -0.226
H -1.920 -1.970 -1.710
O 0.102 1.075 -1.316
H -1.842 -2.806 -0.169
H 1.853 -1.486 -1.876
C 0.804 -1.200 -1.783
H -0.959 3.590 3.535
C 0.240 1.299 1.636
O 1.595 0.090 0.043
H 0.588 -2.358 0.009
C -1.041 2.616 3.068
C 0.770 0.117 -1.029
C 1.534 1.249 0.852
H 0.233 -3.221 -1.486
H -1.918 2.567 2.429
C 0.092 -2.278 -0.958
H -1.097 1.831 3.817
C -1.392 -2.008 -0.758
H 1.623 2.154 0.256
H -0.678 -0.664 -3.054
H 0.794 -0.487 -3.685
N 0.232 -1.104 -3.113
H 2.368 1.184 1.546
O 0.149 2.466 2.281
O -0.573 0.417 1.691

Structure: CC[C@@H](N)C(=O)OCC(=O)OC

17
C6H8O3
C 0.065 -0.884 -0.637
H 1.853 0.305 -0.129
H -0.534 -0.701 3.244
C -1.111 0.042 2.699
H 2.190 -0.999 -1.289
C -0.556 0.217 1.321
O -1.684 0.460 -1.851
C -0.559 0.161 -1.586
H -1.097 0.994 3.216
C 1.454 -0.275 -0.953
H 1.035 0.296 -3.079
O -0.398 -0.972 0.701
O -0.283 1.266 0.796
H -2.134 -0.321 2.622
H -0.053 -1.886 -1.046
C 0.823 0.613 -2.060
H 0.987 1.683 -1.968

Structure: CC(=O)O[C@@H]1CCC1=O

34
C13H17NO2S
H 0.670 -2.619 2.781
H 0.436 -0.778 0.977
C -0.431 -2.741 0.935
C 2.980 2.616 -1.458
H -1.390 0.840 -1.488
H 1.698 4.249 -1.966
C -0.271 -3.041 2.422
H -1.271 -2.690 4.311
H -1.540 -1.449 -1.244
C 0.599 1.082 -1.340
N -0.536 0.335 -1.311
C -1.414 -2.478 3.253
O -1.810 2.613 -1.907
S -1.540 -0.681 3.125
C -0.709 3.135 -1.930
H 0.394 -3.197 0.382
H 3.888 3.197 -1.504
H -1.487 4.762 -2.362
H 0.196 -1.616 -1.393
C -0.590 -1.043 -0.893
C 1.757 3.201 -1.716
H 3.960 0.780 -0.917
C 1.859 0.507 -1.069
C -1.654 -0.575 1.328
H 1.923 -0.538 -0.808
O -0.587 4.447 -2.217
H -1.351 -3.212 0.569
H -0.222 -4.122 2.572
H -2.598 -1.022 1.001
C 0.565 2.465 -1.662
H -2.365 -2.923 2.948
H -1.687 0.488 1.092
C 3.015 1.259 -1.131
C -0.486 -1.250 0.621

Structure: O=C(O)c1ccccc1NC[C@@H]1CCCSC1

27
C8H16O3
H -2.942 1.480 1.159
H -2.999 -0.258 -0.651
H 0.654 0.843 1.295
H -2.115 0.341 2.225
C 1.672 -1.849 0.035
C 1.109 -0.498 -0.322
C -2.019 -0.614 -0.331
C -1.208 0.536 0.263
H -0.037 -0.751 1.508
C -1.029 1.635 -0.781
O 2.845 -2.114 0.151
H -2.002 2.008 -1.105
C 0.151 0.027 0.767
O 0.711 -2.777 0.205
C -1.963 1.106 1.462
H -1.528 -1.055 -1.198
O 3.072 0.088 -1.661
H 0.562 -0.648 -1.255
C 2.249 0.478 -0.584
H 1.166 -3.604 0.412
H -0.468 2.477 -0.370
H -2.166 -1.405 0.406
H 1.828 1.448 -0.845
H -1.411 1.931 1.914
H 3.541 -0.699 -1.369
H -0.504 1.275 -1.666
H 2.832 0.599 0.335

Structure: CC(C)(C)C[C@@H](CO)C(=O)O